# Bond lengths and angles, calculated (gas phase, atoms numbered as in the SMILES, hydrogens last)

## COCC=C=Cc1cccs1

{"bond": "C1-O2", "length_angstrom": 1.413}
{"bond": "O2-C3", "length_angstrom": 1.411}
{"bond": "C3-C4", "length_angstrom": 1.508}
{"bond": "C4=C5", "length_angstrom": 1.307}
{"bond": "C5=C6", "length_angstrom": 1.314}
{"bond": "C6-C7", "length_angstrom": 1.457}
{"bond": "C7:C8", "length_angstrom": 1.371}
{"bond": "C8:C9", "length_angstrom": 1.421}
{"bond": "C9:C10", "length_angstrom": 1.365}
{"bond": "C10:S11", "length_angstrom": 1.714}
{"bond": "S11:C7", "length_angstrom": 1.723}

{"angle": "C1-O2-C3", "value_degrees": 112.3}
{"angle": "O2-C3-C4", "value_degrees": 112.4}
{"angle": "C3-C4-C5", "value_degrees": 123.2}
{"angle": "C4-C5-C6", "value_degrees": 178.0}
{"angle": "C5-C6-C7", "value_degrees": 124.7}
{"angle": "C6-C7-C8", "value_degrees": 126.8}
{"angle": "C6-C7-S11", "value_degrees": 122.3}
{"angle": "C8-C7-S11", "value_degrees": 110.9}
{"angle": "C7-C8-C9", "value_degrees": 113.0}
{"angle": "C8-C9-C10", "value_degrees": 112.3}
{"angle": "C9-C10-S11", "value_degrees": 111.8}
{"angle": "C10-S11-C7", "value_degrees": 92.1}

## C/N=C(\CS)COC

{"bond": "C1-N2", "length_angstrom": 1.450}
{"bond": "N2=C3", "length_angstrom": 1.273}
{"bond": "C3-C4", "length_angstrom": 1.507}
{"bond": "C4-S5", "length_angstrom": 1.819}
{"bond": "C3-C6", "length_angstrom": 1.511}
{"bond": "C6-O7", "length_angstrom": 1.413}
{"bond": "O7-C8", "length_angstrom": 1.413}

{"angle": "C1-N2-C3", "value_degrees": 120.7}
{"angle": "N2-C3-C4", "value_degrees": 127.0}
{"angle": "N2-C3-C6", "value_degrees": 117.8}
{"angle": "C4-C3-C6", "value_degrees": 115.1}
{"angle": "C3-C4-S5", "value_degrees": 111.3}
{"angle": "C3-C6-O7", "value_degrees": 112.4}
{"angle": "C6-O7-C8", "value_degrees": 111.9}